Calculated positions (Å) and forces (eV/Å, ±0.009), one bond to hydrogen stretched or pressed. Atoms in the order of the SMILES, hydrogens last

molecule,bond,relaxed length (Å),length (Å),"force on H, away from its neighbour (eV/Å)",energy above the relaxed shape (eV)
ClC/C=C/[C@H]1C[C@H]1Cc1ccccc1,C2–H15,1.09,1.30,-3.95,0.53

ClC/C=C/[C@H]1C[C@H]1Cc1ccccc1:

29
positions, forces
Cl -2.97 1.72 1.91 -0.07 -0.10 -0.08
C -3.38 0.30 0.88 -3.44 0.30 -0.47
C -2.62 0.34 -0.39 -0.18 0.05 -0.03
C -1.69 -0.56 -0.70 -0.04 -0.02 0.05
C -0.84 -0.56 -1.91 0.01 0.03 0.02
C -0.70 0.63 -2.81 -0.01 -0.01 -0.04
C 0.45 0.23 -1.95 -0.02 0.01 0.00
C 0.85 1.10 -0.78 0.01 0.01 -0.01
C 1.44 0.30 0.36 0.01 -0.01 0.04
C 0.80 0.24 1.60 0.02 -0.02 -0.03
C 1.32 -0.52 2.64 -0.02 0.01 0.02
C 2.50 -1.23 2.46 0.01 -0.01 -0.01
C 3.16 -1.17 1.23 0.02 0.00 0.00
C 2.63 -0.41 0.19 -0.02 0.01 -0.02
H -4.67 0.36 0.70 3.91 -0.27 0.52
H -3.14 -0.58 1.46 -0.19 0.02 -0.01
H -2.85 1.16 -1.07 0.01 0.00 0.01
H -1.49 -1.35 0.01 0.00 -0.01 0.00
H -0.78 -1.53 -2.40 0.00 -0.01 0.00
H -1.22 1.54 -2.53 0.00 0.00 0.00
H -0.65 0.45 -3.88 0.00 0.01 0.03
H 1.27 -0.27 -2.44 0.02 -0.01 -0.01
H -0.02 1.65 -0.42 0.00 0.00 0.00
H 1.58 1.84 -1.13 -0.01 0.00 0.00
H -0.13 0.79 1.74 0.00 0.00 0.01
H 0.81 -0.55 3.59 0.01 0.00 -0.01
H 2.91 -1.82 3.26 0.00 0.00 0.01
H 4.08 -1.72 1.08 -0.01 0.01 0.00
H 3.15 -0.37 -0.76 0.00 0.00 0.01